Calculated reaction thermochemistry (gas phase, 298.15 K, from a machine-learned potential, ±0.9 kcal/mol)

reaction: type, reaction enthalpy (kcal/mol), ΔG (kcal/mol), log10 K
O=C1OC(CO)CC1c1ccccc1 + O[N+](=O)[O-] = O=C1OC(CO)CC1c1ccc([N+](=O)[O-])cc1 + O: nitration of the aromatic ring with nitric acid, -30.2, -28.7, 21.1
O=C1OC(Cc2ccccc2)CC1Br + O[N+](=O)[O-] = O=C1OC(Cc2ccc([N+](=O)[O-])cc2)CC1Br + O: nitration of the aromatic ring with nitric acid, -30.0, -28.3, 20.8
O=C1OC(Cc2ccccc2)CC1C(F)(F)F + ClCl = O=C1OC(Cc2ccccc2Cl)CC1C(F)(F)F + Cl: chlorination of the aromatic ring, -29.4, -28.5, 20.9
O=C1OC(Cc2ccccc2)CC1Cl + ClCl = O=C1OC(C(Cl)c2ccccc2)CC1Cl + Cl: chlorination of a saturated carbon, -27.4, -26.9, 19.7